Computed conformers (isolated molecules, atoms numbered as in the SMILES, hydrogens last, ±0.004 eV)

CC(C)(C)[C@H]1CCC[C@@H](F)[C@]1(Cl)C(=O)c1nnon1:

| conformer | shape | ΔE (eV) |
| --- | --- | --- |
| 1 | C1-C2-C5-C6 -162°; C9-C11-C13-O14 -69°; C11-C13-C15-N16 -137°; C2 on C5 equatorial; F10 on C9 equatorial; Cl12 on C11 axial; C13 on C11 equatorial | 0.000 |
| 2 | C1-C2-C5-C6 -39°; C9-C11-C13-O14 112°; C11-C13-C15-N16 180°; C2 on C5 equatorial; F10 on C9 equatorial; Cl12 on C11 axial; C13 on C11 equatorial | 0.002 |
| 3 | C1-C2-C5-C6 81°; C9-C11-C13-O14 -71°; C11-C13-C15-N16 -46°; C2 on C5 equatorial; F10 on C9 equatorial; Cl12 on C11 axial; C13 on C11 equatorial | 0.015 |
| 4 | C1-C2-C5-C6 168°; C9-C11-C13-O14 121°; C11-C13-C15-N16 -8°; C2 on C5 equatorial; F10 on C9 equatorial; Cl12 on C11 axial; C13 on C11 equatorial | 0.068 |

CN(C)[C@H]1CCC[C@@]1(Cl)CO[C@H]1Cc2ccnnc2O1:

| conformer | shape | ΔE (eV) |
| --- | --- | --- |
| 1 | C1-N2-C4-C5 165°; C7-C8-C10-O11 58°; C8-C10-O11-C12 162°; C10-O11-C12-C13 -172° | 0.000 |
| 2 | C1-N2-C4-C5 178°; C7-C8-C10-O11 -55°; C8-C10-O11-C12 168°; C10-O11-C12-C13 179° | 0.056 |
| 3 | C1-N2-C4-C5 177°; C7-C8-C10-O11 -52°; C8-C10-O11-C12 -178°; C10-O11-C12-C13 -178° | 0.061 |
| 4 | C1-N2-C4-C5 7°; C7-C8-C10-O11 180°; C8-C10-O11-C12 -170°; C10-O11-C12-C13 -179° | 0.162 |

CN(C)[C@H]1CCC[C@@]1(Cl)CO[C@@H]1Cc2ccnnc2O1:

| conformer | shape | ΔE (eV) |
| --- | --- | --- |
| 1 | C1-N2-C4-C5 175°; C7-C8-C10-O11 57°; C8-C10-O11-C12 127°; C10-O11-C12-C13 -179° | 0.000 |
| 2 | C1-N2-C4-C5 178°; C7-C8-C10-O11 -55°; C8-C10-O11-C12 177°; C10-O11-C12-C13 177° | 0.022 |
| 3 | C1-N2-C4-C5 174°; C7-C8-C10-O11 56°; C8-C10-O11-C12 -177°; C10-O11-C12-C13 -176° | 0.023 |
| 4 | C1-N2-C4-C5 81°; C7-C8-C10-O11 48°; C8-C10-O11-C12 130°; C10-O11-C12-C13 -179° | 0.059 |
| 5 | C1-N2-C4-C5 81°; C7-C8-C10-O11 -53°; C8-C10-O11-C12 -177°; C10-O11-C12-C13 -180° | 0.085 |

C=C(C)CC(=O)CF:

| conformer | shape | ΔE (eV) |
| --- | --- | --- |
| 1 | C1-C2-C4-C5 -102°; C2-C4-C5-O6 -93°; C4-C5-C7-F8 17° | 0.000 |
| 2 | C1-C2-C4-C5 -111°; C2-C4-C5-O6 3°; C4-C5-C7-F8 0° | 0.007 |
| 3 | C1-C2-C4-C5 41°; C2-C4-C5-O6 -110°; C4-C5-C7-F8 8° | 0.027 |
| 4 | C1-C2-C4-C5 92°; C2-C4-C5-O6 -99°; C4-C5-C7-F8 20° | 0.061 |

C=Cc1ccc2nc(OC(C)=O)[nH]c2c1:

| conformer | shape | ΔE (eV) |
| --- | --- | --- |
| 1 | C1-C2-C3-C4 4°; N7-C8-O9-C10 -180°; C8-O9-C10-C11 -179°; hydrogen bond N13-H···O12 2.02 Å | 0.000 |
| 2 | C1-C2-C3-C4 171°; N7-C8-O9-C10 178°; C8-O9-C10-C11 -180°; hydrogen bond N13-H···O12 2.02 Å | 0.006 |

N#C[C@](N)(O)CS:

| conformer | shape | ΔE (eV) |
| --- | --- | --- |
| 1 | C2-C3-N4-H8 -176°; C2-C3-O5-H10 -73°; C2-C3-C6-S7 68°; C3-C6-S7-H13 -69° | 0.000 |
| 2 | C2-C3-N4-H8 -46°; C2-C3-O5-H10 158°; C2-C3-C6-S7 -64°; C3-C6-S7-H13 66° | 0.032 |
| 3 | C2-C3-N4-H8 39°; C2-C3-O5-H10 81°; C2-C3-C6-S7 -174°; C3-C6-S7-H13 -64° | 0.037 |
| 4 | C2-C3-N4-H8 172°; C2-C3-O5-H10 74°; C2-C3-C6-S7 -63°; C3-C6-S7-H13 71° | 0.066 |
| 5 | C2-C3-N4-H8 -60°; C2-C3-O5-H10 -168°; C2-C3-C6-S7 176°; C3-C6-S7-H13 80° | 0.078 |